Geometry and vibrations (computed, isolated molecules, Å, at the energy minimum):

C#CCN(C)/C=C\[S@@](C)=O, C7H11NOS

Vibrational wavenumbers, cm⁻¹: 28, 44, 60, 108, 152, 224, 236, 236, 269, 298, 319, 337, 365, 438, 507, 553, 650, 671, 675, 704, 715, 755, 876, 933, 951, 961, 983, 992, 1092, 1096, 1152, 1194, 1260, 1295, 1331, 1377, 1413, 1439, 1457, 1468, 1475, 1481, 1508, 1517, 1662, 2173, 3024, 3043, 3057, 3102, 3105, 3130, 3149, 3150, 3161, 3177, 3463
Zero-point energy: 105.8 kcal/mol
Entropy at 298.15 K (vibrations below 60 cm^-1 counted as 60): 452.7 J/(mol K)
Rotational constants (GHz): 2.396, 0.561, 0.531

21
C#CCN(C)/C=C\[S@@](C)=O
H 0.351 1.771 1.032
C 0.950 -0.395 -0.469
H -1.171 1.450 0.168
H 0.664 2.182 -2.438
C 0.442 1.131 -2.250
C 0.802 -1.067 0.695
H 0.672 -2.615 2.964
C -0.910 0.825 -2.738
H 1.172 0.539 -2.800
C -0.128 1.753 0.055
H -3.019 0.340 -3.412
H -0.930 -2.708 2.155
C -2.032 0.568 -3.091
H 1.301 -2.024 0.776
O 0.954 0.168 3.047
N 0.606 0.872 -0.832
H -0.099 2.757 -0.364
S -0.024 -0.497 2.144
H -0.783 -1.995 3.788
C -0.295 -2.134 2.827
H 1.476 -0.921 -1.258

CC[C@@]12CNCC[C@]1(C#Cc1cnccn1)CSC[C@@H]2C(=O)OC, C18H23N3O2S

Vibrational wavenumbers, cm⁻¹: 5, 22, 30, 51, 66, 107, 114, 119, 136, 156, 159, 165, 185, 198, 218, 231, 235, 257, 263, 285, 295, 309, 342, 352, 369, 393, 396, 417, 426, 485, 488, 516, 548, 549, 566, 596, 619, 632, 670, 703, 738, 765, 770, 771, 790, 801, 827, 842, 855, 864, 873, 913, 926, 958, 966, 973, 992, 998, 1001, 1027, 1030, 1035, 1050, 1067, 1085, 1089, 1098, 1113, 1155, 1164, 1176, 1181, 1185, 1195, 1200, 1204, 1221, 1232, 1236, 1265, 1278, 1288, 1309, 1314, 1320, 1326, 1347, 1369, 1370, 1378, 1384, 1395, 1402, 1425, 1429, 1463, 1477, 1478, 1486, 1492, 1496, 1498, 1501, 1504, 1506, 1507, 1518, 1520, 1570, 1613, 1779, 2292, 3038, 3042, 3050, 3056, 3056, 3062, 3065, 3068, 3070, 3082, 3093, 3102, 3113, 3117, 3120, 3126, 3142, 3144, 3179, 3180, 3188, 3197, 3524
Zero-point energy: 246.1 kcal/mol
Entropy at 298.15 K (vibrations below 60 cm^-1 counted as 60): 653.3 J/(mol K)
Rotational constants (GHz): 0.300, 0.150, 0.130

47
CC[C@@]12CNCC[C@]1(C#Cc1cnccn1)CSC[C@@H]2C(=O)OC
C -0.640 -2.196 -1.425
C -2.786 -1.250 -1.985
H -1.609 -0.802 1.034
C -0.917 0.302 -1.180
H 3.793 -2.187 2.660
O 2.649 -1.571 1.121
H 0.033 -0.457 1.475
C -0.583 -1.141 0.888
C 1.911 -0.506 -2.075
C 1.349 -0.746 -0.672
H -2.867 0.036 -0.264
N 0.894 3.611 1.929
N -1.131 5.532 2.263
C -0.499 2.395 0.433
H -2.229 4.376 0.950
H 2.800 -3.480 1.930
C 3.422 -2.610 1.734
H -2.898 0.905 -1.781
H 0.192 6.476 3.537
H 2.995 -0.404 -2.021
H 1.989 4.766 3.236
O 2.307 -2.963 -0.605
S 1.308 1.042 -2.762
H -0.968 1.577 -2.915
C -0.283 3.514 1.296
C 1.043 4.672 2.719
C -1.286 4.477 1.470
C -0.473 -2.545 1.482
H -0.702 -0.118 -3.303
H 1.562 0.140 -0.071
H 0.510 -2.991 1.353
C 0.044 5.624 2.887
H -2.548 -1.178 -3.048
N -2.082 -2.407 -1.453
C 2.129 -1.894 -0.074
H 1.697 -1.340 -2.741
C -2.444 0.054 -1.268
H -0.310 -2.101 -2.460
H -0.158 -3.092 -1.040
H -3.858 -1.432 -1.919
H 4.243 -2.902 1.085
H -0.671 -2.497 2.552
C -0.190 -0.972 -0.603
C -0.684 1.451 -0.300
H -2.418 -2.604 -0.518
C -0.443 0.674 -2.603
H -1.195 -3.237 1.050

CS(=O)(=O)c1ncccc1C(F)(F)F, C7H6F3NO2S

Vibrational wavenumbers, cm⁻¹: 45, 76, 86, 141, 144, 204, 223, 253, 265, 288, 336, 367, 387, 420, 486, 514, 537, 544, 590, 619, 647, 725, 771, 784, 819, 830, 976, 978, 982, 1012, 1054, 1085, 1144, 1158, 1192, 1199, 1226, 1259, 1288, 1347, 1354, 1388, 1451, 1454, 1460, 1488, 1615, 1635, 3070, 3172, 3191, 3206, 3215, 3228
Zero-point energy: 82.8 kcal/mol
Entropy at 298.15 K (vibrations below 60 cm^-1 counted as 60): 461.7 J/(mol K)
Rotational constants (GHz): 0.827, 0.660, 0.426

20
CS(=O)(=O)c1ncccc1C(F)(F)F
H 2.443 1.340 1.555
H 2.940 -1.052 2.055
F -0.524 2.797 0.874
H -3.215 -1.334 -1.671
F 1.540 3.074 0.353
O -2.267 1.076 -0.668
C 0.450 2.337 0.090
H 1.456 -2.801 1.075
F 0.119 2.565 -1.174
N 0.231 -1.461 0.116
C 1.822 0.552 1.158
H -1.724 -2.302 -1.437
H -2.601 -1.638 -0.020
C -2.328 -1.486 -1.059
C -0.033 -0.186 -0.140
S -1.457 0.037 -1.224
C 0.735 0.875 0.355
O -0.966 0.134 -2.564
C 2.101 -0.778 1.434
C 1.278 -1.750 0.891

CCC(C)(C)[C@@]1(CO)CC[C@@H](C(=O)OC)c2cscc21, C16H24O3S

Vibrational wavenumbers, cm⁻¹: 12, 38, 58, 65, 76, 90, 106, 128, 156, 170, 196, 200, 226, 231, 260, 268, 288, 307, 312, 337, 340, 349, 362, 367, 388, 391, 409, 424, 429, 488, 499, 562, 574, 598, 609, 649, 702, 722, 739, 782, 793, 808, 818, 863, 869, 891, 900, 920, 927, 946, 957, 972, 1000, 1011, 1029, 1042, 1054, 1067, 1077, 1089, 1126, 1135, 1154, 1186, 1190, 1197, 1212, 1218, 1222, 1229, 1240, 1256, 1267, 1288, 1330, 1344, 1349, 1373, 1376, 1384, 1395, 1402, 1413, 1413, 1418, 1435, 1472, 1476, 1483, 1491, 1495, 1498, 1500, 1505, 1508, 1513, 1515, 1522, 1526, 1529, 1578, 1788, 3035, 3040, 3042, 3043, 3044, 3053, 3057, 3063, 3068, 3080, 3104, 3106, 3112, 3115, 3119, 3120, 3123, 3127, 3135, 3145, 3178, 3244, 3249, 3802
Zero-point energy: 237.4 kcal/mol
Entropy at 298.15 K (vibrations below 60 cm^-1 counted as 60): 617.3 J/(mol K)
Rotational constants (GHz): 0.357, 0.308, 0.247

44
CCC(C)(C)[C@@]1(CO)CC[C@@H](C(=O)OC)c2cscc21
H -0.259 3.195 -1.504
C -0.406 -0.682 -2.651
H 0.120 0.018 -3.298
H 1.859 -0.167 -1.786
H 3.808 0.859 3.013
H 1.579 0.450 -0.179
O 0.548 -0.808 3.106
H 0.178 1.120 1.058
H -2.460 2.423 -1.249
C -0.780 1.410 0.621
C -0.737 1.175 -0.902
C -0.383 -2.079 0.722
H 1.168 2.253 -1.102
C -0.210 -0.295 -1.174
H -0.309 3.535 0.746
O 2.520 -0.406 2.119
C 1.316 -0.998 2.198
C 1.827 -1.647 -0.239
H 1.421 -2.931 1.442
H -1.464 -0.659 -2.916
S -2.794 -2.893 0.562
H 0.329 1.988 -2.629
H 2.777 -0.056 4.152
C -2.274 -1.705 -0.550
H 2.088 1.291 3.234
H -1.522 0.736 1.054
H -2.037 3.196 0.699
C -0.967 -1.327 -0.348
C -2.143 1.405 -1.468
C -1.079 2.837 1.071
O 0.139 -1.957 -2.951
C -1.260 -2.947 1.306
H -1.119 2.875 2.159
H -0.357 -2.601 -2.439
C 0.187 2.203 -1.571
H 1.689 -2.480 -0.928
H -2.171 1.293 -2.551
C 1.313 -0.355 -0.861
H -2.966 -1.348 -1.293
H -2.875 0.735 -1.023
H 2.893 -1.551 -0.041
C 1.075 -1.969 1.052
H -1.071 -3.615 2.130
C 2.811 0.480 3.207

COC(=O)c1cc2ccncc2c(C)c1C, C13H13NO2

Vibrational wavenumbers, cm⁻¹: 42, 61, 86, 99, 116, 128, 144, 165, 188, 261, 287, 294, 306, 335, 393, 424, 438, 453, 505, 534, 542, 597, 612, 678, 724, 760, 789, 795, 831, 838, 902, 922, 939, 946, 990, 1003, 1038, 1044, 1068, 1081, 1102, 1132, 1185, 1187, 1215, 1235, 1241, 1282, 1325, 1354, 1396, 1413, 1421, 1425, 1448, 1464, 1480, 1487, 1495, 1496, 1504, 1508, 1528, 1532, 1612, 1626, 1667, 1778, 3043, 3054, 3066, 3110, 3124, 3149, 3159, 3166, 3181, 3181, 3182, 3199, 3206
Zero-point energy: 146.8 kcal/mol
Entropy at 298.15 K (vibrations below 60 cm^-1 counted as 60): 505.8 J/(mol K)
Rotational constants (GHz): 0.967, 0.363, 0.268

29
COC(=O)c1cc2ccncc2c(C)c1C
C 3.123 -2.425 2.314
H -1.145 2.346 -2.625
C -1.446 0.331 0.915
C 0.642 0.091 -0.983
H -1.375 0.746 -3.316
C 0.780 -0.409 0.349
H 0.236 1.453 -3.222
C 1.731 -0.134 -2.001
N -3.833 1.599 0.150
H 3.707 -1.626 2.763
O 1.903 -1.906 1.774
C -0.237 -0.304 1.265
C -3.669 1.092 1.400
H -4.513 1.211 2.066
H 2.824 -3.152 3.060
H 3.711 -2.897 1.531
O 3.165 -0.637 0.426
C -2.829 1.483 -0.690
C 2.076 -0.979 0.817
C -2.526 0.465 1.815
C -0.708 1.352 -2.699
C -1.587 0.863 -0.385
H 2.405 0.721 -2.059
H -2.996 1.890 -1.679
H 2.338 -0.995 -1.747
C -0.525 0.748 -1.332
H -0.110 -0.700 2.262
H 1.304 -0.299 -2.987
H -2.445 0.073 2.819